## Bond dissociation enthalpies, computed (isolated molecules, 298.15 K, ±1.9 kJ/mol)

### CC(=O)NC=CC#N

bond: radicals formed; bond dissociation enthalpy (kJ/mol)
C-C: methyl radical, [CH3] + N#CC=CN[C]=O; 381.6
C-N: acetyl radical, C[C]=O + N#CC=C[NH]; 351.7
C-N: CC([NH])=O + [CH]=CC#N; 486.8
C-C: [CH]=CNC(C)=O + [C]#N; 572.2
C-H: [CH2]C(=O)NC=CC#N + hydrogen atom, [H]; 409.5
N-H: CC(=O)[N]C=CC#N + hydrogen atom, [H]; 410.5
C-H: CC(=O)N[C]=CC#N + hydrogen atom, [H]; 482.1
C-H: CC(=O)NC=[C]C#N + hydrogen atom, [H]; 462.8

### FC1CCN(C2CC2)C1

C-F: fluorine atom, [F] + [CH]1CCN(C2CC2)C1; 471.6
C-N: FC1CC[N]C1 + [CH]1CC1; 369.5
C-H: F[C]1CCN(C2CC2)C1 + hydrogen atom, [H]; 415.9
C-H: FC1[CH]CN(C2CC2)C1 + hydrogen atom, [H]; 415.3
C-H: FC1C[CH]N(C2CC2)C1 + hydrogen atom, [H]; 383.1
C-H: FC1CCN([C]2CC2)C1 + hydrogen atom, [H]; 415.4
C-H: FC1CCN(C2[CH]C2)C1 + hydrogen atom, [H]; 458.0
C-H: FC1[CH]N(C2CC2)CC1 + hydrogen atom, [H]; 371.0

### CC(O)C(O)C1CO1

C-C: methyl radical, [CH3] + O[CH]C(O)C1CO1; 366.5
C-O: C[CH]C(O)C1CO1 + hydroxyl radical, [OH]; 408.9
C-C: C[CH]O + O[CH]C1CO1; 345.2
C-O: CC(O)[CH]C1CO1 + hydroxyl radical, [OH]; 398.0
C-C: CC(O)[CH]O + [CH]1CO1; 398.8
C-H: [CH2]C(O)C(O)C1CO1 + hydrogen atom, [H]; 429.7
C-H: C[C](O)C(O)C1CO1 + hydrogen atom, [H]; 394.2
O-H: CC([O])C(O)C1CO1 + hydrogen atom, [H]; 449.9
C-H: CC(O)[C](O)C1CO1 + hydrogen atom, [H]; 391.5
O-H: CC(O)C([O])C1CO1 + hydrogen atom, [H]; 452.6
C-H: CC(O)C(O)[C]1CO1 + hydrogen atom, [H]; 432.8
C-H: CC(O)C(O)C1[CH]O1 + hydrogen atom, [H]; 438.1

### COC(C)C=O

C-O: methyl radical, [CH3] + CC([O])C=O; 348.8
C-O: methoxy radical, C[O] + C[CH]C=O; 314.2
C-C: CO[CH]C=O + methyl radical, [CH3]; 312.4
C-C: C[CH]OC + formyl radical, [CH]=O; 325.6
C-H: [CH2]OC(C)C=O + hydrogen atom, [H]; 403.2
C-H: CO[C](C)C=O + hydrogen atom, [H]; 336.7
C-H: [CH2]C(C=O)OC + hydrogen atom, [H]; 427.5
C-H: COC(C)[C]=O + hydrogen atom, [H]; 370.1

### N#CCSCC#N

C-C: [C]#N + [CH2]SCC#N; 466.8
C-S: [CH2]C#N + N#CC[S]; 277.7
C-H: N#C[CH]SCC#N + hydrogen atom, [H]; 371.6

### OCC(CO)C1CCC1

C-O: hydroxyl radical, [OH] + [CH2]C(CO)C1CCC1; 398.3
C-C: [CH2]O + OC[CH]C1CCC1; 362.4
C-C: OC[CH]CO + [CH]1CCC1; 380.8
O-H: [O]CC(CO)C1CCC1 + hydrogen atom, [H]; 440.4
C-H: O[CH]C(CO)C1CCC1 + hydrogen atom, [H]; 392.6
C-H: OC[C](CO)C1CCC1 + hydrogen atom, [H]; 410.7
C-H: OCC(CO)[C]1CCC1 + hydrogen atom, [H]; 409.6
C-H: OCC(CO)C1[CH]CC1 + hydrogen atom, [H]; 420.0
C-H: OCC(CO)C1C[CH]C1 + hydrogen atom, [H]; 418.8

### CC=CCC#N

C-C: methyl radical, [CH3] + [CH]=CCC#N; 431.5
C-C: [CH]=CC + [CH2]C#N; 395.2
C-C: [CH2]C=CC + [C]#N; 443.7
C-H: [CH2]C=CCC#N + hydrogen atom, [H]; 368.3
C-H: C[C]=CCC#N + hydrogen atom, [H]; 456.5
C-H: CC=[C]CC#N + hydrogen atom, [H]; 462.9
C-H: CC=C[CH]C#N + hydrogen atom, [H]; 338.6

### CC(=O)NC1CCN1

C-C: methyl radical, [CH3] + O=[C]NC1CCN1; 368.1
C-N: acetyl radical, C[C]=O + [NH]C1CCN1; 403.3
C-N: CC([NH])=O + [CH]1CCN1; 407.1
C-H: [CH2]C(=O)NC1CCN1 + hydrogen atom, [H]; 411.7
N-H: CC(=O)[N]C1CCN1 + hydrogen atom, [H]; 455.1
C-H: CC(=O)N[C]1CCN1 + hydrogen atom, [H]; 394.1
C-H: CC(=O)NC1[CH]CN1 + hydrogen atom, [H]; 428.5
C-H: CC(=O)NC1C[CH]N1 + hydrogen atom, [H]; 397.6
N-H: CC(=O)NC1CC[N]1 + hydrogen atom, [H]; 403.3